**Computed enthalpies of isomers of C10H18O3 (isolated molecules, 298.15 K, from a machine-learned potential, ±2 kJ/mol)**

isomer: enthalpy above the lowest of these (kJ/mol)
COC[C@H]1C(=O)OC[C@@H]1C(C)(C)C: 0.0
CC(=O)CC[C@H](O)[C@@H](O)C1CCC1: 65.2